## Conformers, calculated (isolated molecules, atoms numbered as in the SMILES, hydrogens last, ±0.1 kcal/mol)

### O=C(Nc1ccncc1)c1nnon1

conformer: shape | relative energy (kcal/mol)
1: O1-C2-N3-C4 1°; C2-N3-C4-C5 -1°; O1-C2-C10-N11 -179°; hydrogen bond N3-H···N11 2.26 Å | 0.00
2: O1-C2-N3-C4 169°; C2-N3-C4-C5 144°; O1-C2-C10-N11 -49° | 6.45

### O=C(Nc1ccncc1)n1cnc2c1CCNC2

1: O1-C2-N3-C4 -5°; C2-N3-C4-C5 174°; O1-C2-N10-C11 -18° | 0.00
2: O1-C2-N3-C4 -2°; C2-N3-C4-C5 177°; O1-C2-N10-C11 -14° | 0.25
3: O1-C2-N3-C4 6°; C2-N3-C4-C5 6°; O1-C2-N10-C11 -157° | 0.75
4: O1-C2-N3-C4 4°; C2-N3-C4-C5 -177°; O1-C2-N10-C11 -162° | 0.87
5: O1-C2-N3-C4 -145°; C2-N3-C4-C5 -167°; O1-C2-N10-C11 -148° | 3.68